Bonds broken and formed (computed, isolated molecules, 298.15 K, bond dissociation enthalpies in kcal/mol, ±0.5 kcal/mol)

Nc1ccc(Br)nn1 + chlorine (ClCl) → NCl + Clc1ccc(Br)nn1: ΔH 10.6 kcal/mol
  broken: N-C in Nc1ccc(Br)nn1 106.9, Cl-Cl in chlorine (ClCl) 57.8
  formed: N-Cl in NCl 61.3, C-Cl in Clc1ccc(Br)nn1 92.8

Nc1ccc(CO)nn1 + hydrogen peroxide (OO) → water (O) + Nc1ccc(C(O)O)nn1: ΔH -71.9 kcal/mol
  broken: H-C in Nc1ccc(CO)nn1 80.2, O-O in hydrogen peroxide (OO) 50.1
  formed: H-O in water (O) 118.6, C-O in Nc1ccc(C(O)O)nn1 83.6

Nc1ccc(Cl)nn1 + chlorine (ClCl) → hydrogen chloride (Cl) + Nc1nnc(Cl)cc1Cl: ΔH -28.9 kcal/mol
  broken: H-C in Nc1ccc(Cl)nn1 111.1, Cl-Cl in chlorine (ClCl) 57.8
  formed: H-Cl in hydrogen chloride (Cl) 103.0, C-Cl in Nc1nnc(Cl)cc1Cl 94.8